Vibrations, calculated (gas phase, harmonic)

C#C[C@@H]1C[C@@H](NC)CN1[C@H](CNO)[C@]12CCC[C@@H]1CCC2, C17H29N3O:

Frequencies (harmonic, cm-1): 31, 44, 65, 79, 85, 102, 115, 132, 138, 159, 171, 203, 210, 218, 231, 249, 252, 270, 298, 314, 324, 359, 380, 411, 435, 452, 478, 494, 519, 531, 556, 594, 601, 610, 638, 659, 664, 702, 761, 773, 788, 798, 839, 859, 880, 885, 886, 901, 909, 940, 958, 974, 982, 986, 999, 1007, 1010, 1025, 1036, 1055, 1073, 1080, 1093, 1107, 1111, 1116, 1136, 1156, 1160, 1166, 1176, 1180, 1184, 1214, 1217, 1224, 1239, 1250, 1258, 1272, 1276, 1285, 1288, 1296, 1315, 1319, 1320, 1325, 1326, 1337, 1344, 1348, 1349, 1360, 1374, 1387, 1398, 1419, 1435, 1440, 1460, 1477, 1489, 1491, 1495, 1496, 1501, 1503, 1503, 1508, 1514, 1523, 1525, 1527, 2168, 2930, 2940, 2959, 2980, 3022, 3042, 3046, 3053, 3054, 3056, 3062, 3065, 3068, 3072, 3075, 3077, 3080, 3091, 3098, 3108, 3117, 3119, 3124, 3130, 3162, 3457, 3488, 3507, 3814
Zero-point energy: 282.1 kcal/mol
Entropy at 298.15 K (vibrations below 60 cm^-1 counted as 60): 616.6 J/(mol K)
Rotational constants (GHz): 0.403, 0.262, 0.215

C#C[C@@H]1C[C@H](NC)CN1[C@@H](CNO)[C@]12CCC[C@@H]1CCC2, C17H29N3O:

Frequencies (harmonic, cm-1): 39, 45, 50, 74, 81, 93, 128, 139, 150, 157, 172, 188, 201, 219, 228, 245, 248, 272, 291, 323, 338, 370, 391, 439, 446, 471, 479, 514, 515, 526, 552, 572, 594, 610, 625, 650, 667, 702, 757, 773, 787, 802, 814, 854, 875, 888, 901, 904, 907, 933, 954, 965, 980, 983, 1009, 1016, 1023, 1026, 1034, 1046, 1078, 1088, 1092, 1100, 1110, 1119, 1144, 1158, 1160, 1164, 1176, 1186, 1213, 1214, 1220, 1230, 1250, 1255, 1260, 1263, 1269, 1283, 1286, 1291, 1307, 1316, 1326, 1329, 1332, 1340, 1344, 1353, 1362, 1370, 1380, 1383, 1410, 1427, 1428, 1437, 1461, 1480, 1485, 1489, 1495, 1497, 1499, 1504, 1505, 1511, 1515, 1524, 1525, 1540, 2148, 2933, 2955, 2968, 2974, 2983, 3038, 3043, 3049, 3050, 3055, 3055, 3062, 3064, 3067, 3070, 3081, 3082, 3090, 3093, 3104, 3107, 3120, 3120, 3127, 3131, 3450, 3498, 3523, 3763
Zero-point energy: 282.1 kcal/mol
Entropy at 298.15 K (vibrations below 60 cm^-1 counted as 60): 616.4 J/(mol K)
Rotational constants (GHz): 0.402, 0.278, 0.226

C#C[C@@H]1C[C@@H](NC)CN1[C@@H](N)C#N, C9H14N4:

Frequencies (harmonic, cm-1): 34, 59, 85, 108, 125, 141, 180, 203, 218, 243, 270, 298, 350, 374, 409, 446, 497, 516, 543, 604, 618, 646, 674, 694, 779, 802, 846, 879, 895, 966, 983, 1004, 1039, 1074, 1104, 1136, 1151, 1160, 1172, 1179, 1209, 1234, 1246, 1271, 1297, 1328, 1348, 1354, 1388, 1390, 1403, 1420, 1462, 1490, 1499, 1504, 1516, 1528, 1665, 2177, 2281, 2941, 2957, 2982, 3064, 3073, 3076, 3078, 3115, 3126, 3128, 3461, 3511, 3511, 3603
Zero-point energy: 143.2 kcal/mol
Entropy at 298.15 K (vibrations below 60 cm^-1 counted as 60): 484.1 J/(mol K)
Rotational constants (GHz): 1.025, 0.575, 0.453

C#C[C@@H]1C[C@H](NC)CN1[C@@H](N)C#N, C9H14N4:

Frequencies (harmonic, cm-1): 31, 59, 74, 115, 124, 128, 199, 204, 222, 254, 273, 295, 340, 370, 405, 460, 510, 524, 538, 601, 646, 673, 677, 726, 788, 806, 842, 879, 910, 929, 957, 995, 1049, 1064, 1091, 1124, 1148, 1160, 1162, 1177, 1206, 1236, 1246, 1265, 1300, 1320, 1339, 1368, 1375, 1389, 1395, 1420, 1462, 1492, 1495, 1504, 1512, 1527, 1665, 2176, 2281, 2954, 2968, 2978, 3074, 3074, 3074, 3082, 3120, 3126, 3129, 3461, 3511, 3512, 3604
Zero-point energy: 143.2 kcal/mol
Entropy at 298.15 K (vibrations below 60 cm^-1 counted as 60): 483.4 J/(mol K)
Rotational constants (GHz): 1.066, 0.583, 0.475